## Computed bond strengths of CC(C)(C)CCc1cccc(CO)c1 (isolated molecules, 298.15 K, ±0.6 kcal/mol)

| bond | radicals formed | bond dissociation enthalpy (kcal/mol) |
| --- | --- | --- |
| C-H | CC(C)(C)CCc1cc[c]c(CO)c1 + [H] | 113.4 |
| C-H | CC(C)(C)CCc1[c]ccc(CO)c1 + [H] | 112.7 |
| C-H | CC(C)(C)CCc1[c]c(CO)ccc1 + [H] | 112.5 |
| C-H | CC(C)(C)CCc1c[c]cc(CO)c1 + [H] | 112.4 |
| O-H | CC(C)(C)CCc1cccc(C[O])c1 + [H] | 105.1 |
| C-C | [CH2]CC(C)(C)C + OCc1c[c]ccc1 | 102.2 |
| C-H | [CH2]C(C)(C)CCc1cccc(CO)c1 + [H] | 101.9 |
| C-H | CC(C)(C)[CH]Cc1cccc(CO)c1 + [H] | 99.6 |
| C-C | CC(C)(C)CCc1c[c]ccc1 + [CH2]O | 98.9 |
| C-H | CC(C)(C)C[CH]c1cccc(CO)c1 + [H] | 87.8 |
| C-C | C[C](C)C + [CH2]Cc1cccc(CO)c1 | 86.5 |
| C-C | [CH3] + C[C](C)CCc1cccc(CO)c1 | 86.2 |
| C-H | CC(C)(C)CCc1cccc([CH]O)c1 + [H] | 83.3 |
| C-O | [CH2]c1cccc(CCC(C)(C)C)c1 + [OH] | 81.3 |
| C-C | [CH2]C(C)(C)C + [CH2]c1cccc(CO)c1 | 77.3 |